Deprotonation enthalpies of C#CCN=CCc1ccccc1 (calculated, gas phase, 298.15 K, from a machine-learned potential, ±0.5 kcal/mol):

ion formed,atom,deprotonation enthalpy (kcal/mol)
[C-]#CCN=CCc1ccccc1,C,373.1